# Calculated enthalpies of isomers (isolated molecules, 298.15 K)

## C16H29NS (±0.3 kcal/mol)

| isomer | enthalpy above the lowest of these (kcal/mol) |
| --- | --- |
| S[C@]12CCC[C@H]1CC[C@@H](CN1CCCCCC1)C2 | 0.0 |
| S[C@]12CCC[C@@H]1CC[C@@H](CN1CCCCCC1)C2 | 0.0 |
| S[C@]12CCC[C@@H]1CC[C@H](CN1CCCCCC1)C2 | 4.2 |
| S[C@]12CCC[C@H]1CC[C@H](CN1CCCCCC1)C2 | 0.1 |

## C11H16Si (±0.5 kcal/mol)

| isomer | enthalpy above the lowest of these (kcal/mol) |
| --- | --- |
| C=CC[SiH2]Cc1ccc(C)cc1 | 21.1 |
| C=Cc1cccc([Si](C)(C)C)c1 | 0.0 |
| [SiH3][C@H](c1ccccc1)C1CCC1 | 36.9 |
| Cc1ccc(C[SiH2]C2CC2)cc1 | 28.1 |
| C=C(C)C[SiH2]c1ccc(C)cc1 | 20.2 |

## C11H25N4O4PS (±0.3 kcal/mol)

| isomer | enthalpy above the lowest of these (kcal/mol) |
| --- | --- |
| CN[C@H]1CNC[C@H](N(C(C)=O)[P@](C)CS(N)(=O)=O)C[C@@H]1O | 1.7 |
| CN[C@H]1CNC[C@H](N(C(C)=O)[P@@](C)CS(N)(=O)=O)C[C@H]1O | 0.0 |
| CN[C@H]1CNC[C@H](N(C(C)=O)[P@@](C)CS(N)(=O)=O)C[C@@H]1O | 3.5 |
| CN[C@H]1CNC[C@@H](N(C(C)=O)[P@](C)CS(N)(=O)=O)C[C@H]1O | 1.2 |

## C6H12O (±0.17 kcal/mol)

| isomer | enthalpy above the lowest of these (kcal/mol) |
| --- | --- |
| CO[C@H]1CC[C@@H]1C | 0.0 |
| CO[C@H]1CC[C@H]1C | 1.1 |

## C10H11BO4 (±0.2 kcal/mol)

| isomer | enthalpy above the lowest of these (kcal/mol) |
| --- | --- |
| O=C(/C=C\B(O)O)COc1ccccc1 | 1.0 |
| O=C(/C=C/B(O)O)COc1ccccc1 | 0.0 |

## C4H6FNO3 (±0.19 kcal/mol)

| isomer | enthalpy above the lowest of these (kcal/mol) |
| --- | --- |
| CC(=O)O/C(CF)=N\O | 0.0 |
| CC(=O)O/C(CF)=N/O | 0.9 |

## C12H15F3N6O2 (±0.3 kcal/mol)

| isomer | enthalpy above the lowest of these (kcal/mol) |
| --- | --- |
| C=C[C@H]1C[C@H]2Cc3c(nnn3C(F)(F)F)N(C(N)=O)[C@H]2NCO1 | 0.6 |
| C=C[C@H]1C[C@@H]2Cc3c(nnn3C(F)(F)F)N(C(N)=O)[C@@H]2NCO1 | 0.0 |
| C=C[C@H]1C[C@H]2Cc3c(nnn3C(F)(F)F)N(C(N)=O)[C@@H]2NCO1 | 2.8 |
| C=C[C@H]1C[C@@H]2Cc3c(nnn3C(F)(F)F)N(C(N)=O)[C@H]2NCO1 | 3.3 |

## C7H7FO2 (±0.2 kcal/mol)

| isomer | enthalpy above the lowest of these (kcal/mol) |
| --- | --- |
| C#CCCOC(=O)/C=C/F | 0.0 |
| C#CCCOC(=O)/C=C\F | 3.0 |